Calculated conformers of OCCNC(=S)NCc1ccccc1 (gas phase, atoms numbered as in the SMILES, hydrogens last, machine-learned potential, ±0.1 kcal/mol)

conformer: shape | relative energy (kcal/mol)
1: H15-O1-C2-C3 93°; O1-C2-C3-N4 -61°; C2-C3-N4-C5 -86°; C3-N4-C5-S6 -11°; N4-C5-N7-C8 -15° | 0.00
2: H15-O1-C2-C3 -169°; O1-C2-C3-N4 72°; C2-C3-N4-C5 -98°; C3-N4-C5-S6 -155°; N4-C5-N7-C8 176°; hydrogen bond N7-H···O1 1.95 Å | 1.90
3: H15-O1-C2-C3 -168°; O1-C2-C3-N4 71°; C2-C3-N4-C5 -99°; C3-N4-C5-S6 -153°; N4-C5-N7-C8 177°; hydrogen bond N7-H···O1 1.94 Å | 1.91
4: H15-O1-C2-C3 -74°; O1-C2-C3-N4 176°; C2-C3-N4-C5 -81°; C3-N4-C5-S6 -6°; N4-C5-N7-C8 12° | 2.31